# Bond strengths (computed, gas phase, 298.15 K, machine-learned potential, ±2 kJ/mol)

## O=C=C(CCl)C1CC1

bond	radicals formed	bond dissociation enthalpy (kJ/mol)
C-Cl	[CH2]C(=C=O)C1CC1 + [Cl] (chlorine atom)	307.7
C-C	O=C=[C]C1CC1 + [CH2]Cl	354.3
C-H	O=C=C([CH]Cl)C1CC1 + [H] (hydrogen atom)	378.3
C-H	O=C=C(CCl)[C]1CC1 + [H] (hydrogen atom)	416.5
C-C	O=C=[C]CCl + [CH]1CC1	425.7
C-H	O=C=C(CCl)C1[CH]C1 + [H] (hydrogen atom)	456.6

## CC(=O)Oc1coc(Br)n1

bond	radicals formed	bond dissociation enthalpy (kJ/mol)
C-O	C[C]=O (acetyl radical) + [O]c1coc(Br)n1	299.3
C-Br	CC(=O)Oc1co[c]n1 + [Br] (bromine atom)	353.0
C-C	[CH3] (methyl radical) + O=[C]Oc1coc(Br)n1	407.8
C-H	[CH2]C(=O)Oc1coc(Br)n1 + [H] (hydrogen atom)	411.0
C-O	CC([O])=O + Brc1n[c]co1	445.7
C-H	CC(=O)Oc1[c]oc(Br)n1 + [H] (hydrogen atom)	515.3

## COc1ccc(CSC(=O)C[Si](C)(C)C)cc1

bond	radicals formed	bond dissociation enthalpy (kJ/mol)
C-O	[CH3] (methyl radical) + C[Si](C)(C)CC(=O)SCc1ccc([O])cc1	268.4
C-S	[CH2]c1ccc(OC)cc1 + C[Si](C)(C)CC(=O)[S]	279.9
C-S	COc1ccc(C[S])cc1 + C[Si](C)(C)C[C]=O	327.4
C-C	COc1ccc(CS[C]=O)cc1 + [CH2][Si](C)(C)C	360.6
C-H	COc1ccc([CH]SC(=O)C[Si](C)(C)C)cc1 + [H] (hydrogen atom)	361.6
C-Si	[CH2]C(=O)SCc1ccc(OC)cc1 + C[Si](C)C	381.4
C-Si	COc1ccc(CSC(=O)C[Si](C)C)cc1 + [CH3] (methyl radical)	393.7
C-H	COc1ccc(CSC(=O)[CH][Si](C)(C)C)cc1 + [H] (hydrogen atom)	404.8
C-H	[CH2]Oc1ccc(CSC(=O)C[Si](C)(C)C)cc1 + [H] (hydrogen atom)	408.1
C-C	COc1cc[c]cc1 + [CH2]SC(=O)C[Si](C)(C)C	417.3
C-H	[CH2][Si](C)(C)CC(=O)SCc1ccc(OC)cc1 + [H] (hydrogen atom)	423.9
C-O	C[O] (methoxy radical) + C[Si](C)(C)CC(=O)SCc1cc[c]cc1	427.1
C-H	COc1c[c]c(CSC(=O)C[Si](C)(C)C)cc1 + [H] (hydrogen atom)	471.4
C-H	COc1[c]cc(CSC(=O)C[Si](C)(C)C)cc1 + [H] (hydrogen atom)	479.7

## CCc1nc(O)cs1

bond	radicals formed	bond dissociation enthalpy (kJ/mol)
C-C	[CH3] (methyl radical) + [CH2]c1nc(O)cs1	313.2
C-H	C[CH]c1nc(O)cs1 + [H] (hydrogen atom)	350.2
O-H	CCc1nc([O])cs1 + [H] (hydrogen atom)	350.5
C-H	[CH2]Cc1nc(O)cs1 + [H] (hydrogen atom)	429.5
C-C	[CH2]C (ethyl radical) + Oc1cs[c]n1	438.5
C-O	CCc1n[c]cs1 + [OH] (hydroxyl radical)	482.5
C-H	CCc1nc(O)[c]s1 + [H] (hydrogen atom)	504.2

## C=Cc1cccc(NCBr)c1

bond	radicals formed	bond dissociation enthalpy (kJ/mol)
C-Br	[CH2]Nc1cccc(C=C)c1 + [Br] (bromine atom)	274.3
C-N	C=Cc1cccc([NH])c1 + [CH2]Br	320.7
N-H	C=Cc1cccc([N]CBr)c1 + [H] (hydrogen atom)	384.6
C-H	C=Cc1cccc(N[CH]Br)c1 + [H] (hydrogen atom)	403.1
C-H	C=[C]c1cccc(NCBr)c1 + [H] (hydrogen atom)	433.3
C-N	C=Cc1c[c]ccc1 + [NH]CBr	434.6
C-H	[CH]=Cc1cccc(NCBr)c1 + [H] (hydrogen atom)	468.5
C-H	C=Cc1[c]c(NCBr)ccc1 + [H] (hydrogen atom)	470.5
C-H	C=Cc1c[c]cc(NCBr)c1 + [H] (hydrogen atom)	472.2
C-H	C=Cc1[c]ccc(NCBr)c1 + [H] (hydrogen atom)	474.6
C-H	C=Cc1cc[c]c(NCBr)c1 + [H] (hydrogen atom)	475.5
C-C	[CH]=C (vinyl radical) + BrCNc1c[c]ccc1	486.2

## OCCc1cccn1B(O)O

bond	radicals formed	bond dissociation enthalpy (kJ/mol)
C-C	[CH2]O + [CH2]c1cccn1B(O)O	316.7
C-H	OC[CH]c1cccn1B(O)O + [H] (hydrogen atom)	366.4
C-O	[OH] (hydroxyl radical) + [CH2]Cc1cccn1B(O)O	407.9
C-H	O[CH]Cc1cccn1B(O)O + [H] (hydrogen atom)	410.8
O-H	[O]CCc1cccn1B(O)O + [H] (hydrogen atom)	445.4
C-C	[CH2]CO + OB(O)n1[c]ccc1	471.4
B-N	OCCC1=CC=C[N]1 + O[B]O	485.5
C-H	OCCc1[c]ccn1B(O)O + [H] (hydrogen atom)	496.7
C-H	OCCc1c[c]cn1B(O)O + [H] (hydrogen atom)	498.5
C-H	OCCc1cc[c]n1B(O)O + [H] (hydrogen atom)	501.9
O-H	[O]B(O)n1cccc1CCO + [H] (hydrogen atom)	507.4
B-O	O[B]n1cccc1CCO + [OH] (hydroxyl radical)	632.9

## C=CN1CCOC(C(N)=O)C1

bond	radicals formed	bond dissociation enthalpy (kJ/mol)
C-C	C=CN1C[CH]OCC1 + N[C]=O	364.6
C-H	C=CN1CCO[C](C(N)=O)C1 + [H] (hydrogen atom)	376.9
C-H	C=CN1[CH]COC(C(N)=O)C1 + [H] (hydrogen atom)	385.7
C-H	C=CN1[CH]C(C(N)=O)OCC1 + [H] (hydrogen atom)	386.5
C-N	[CH]=C (vinyl radical) + NC(=O)C1C[N]CCO1	406.7
C-H	C=CN1C[CH]OC(C(N)=O)C1 + [H] (hydrogen atom)	409.3
C-N	C=CN1CCOC([C]=O)C1 + [NH2] (amino radical)	428.8
C-H	C=[C]N1CCOC(C(N)=O)C1 + [H] (hydrogen atom)	451.7
C-H	[CH]=CN1CCOC(C(N)=O)C1 + [H] (hydrogen atom)	470.0
N-H	C=CN1CCOC(C([NH])=O)C1 + [H] (hydrogen atom)	487.6

## CN=NCC(C)C

bond	radicals formed	bond dissociation enthalpy (kJ/mol)
C-N	[CH3] (methyl radical) + CC(C)CN=[N]	222.2
C-N	CN=[N] + [CH2]C(C)C	228.6
C-C	[CH2]N=NC + C[CH]C (isopropyl radical)	320.6
C-H	CN=N[CH]C(C)C + [H] (hydrogen atom)	359.0
C-H	[CH2]N=NCC(C)C + [H] (hydrogen atom)	371.9
C-C	C[CH]CN=NC + [CH3] (methyl radical)	373.2
C-H	CN=NC[C](C)C + [H] (hydrogen atom)	410.0
C-H	[CH2]C(C)CN=NC + [H] (hydrogen atom)	426.1